**Reaction enthalpies from bond strengths (calculated, isolated molecules, 298.15 K, bond dissociation enthalpies in kJ/mol, ±2 kJ/mol)**

CCCC=[N+]=[N-] + S (hydrogen sulfide) → CCS + CC=[N+]=[N-]; broken C-C in CCCC=[N+]=[N-] 295.7, S-H in S (hydrogen sulfide) 380.5; formed C-S in CCS 310.7, C-H in CC=[N+]=[N-] 348.1; ΔH 676.2 - 658.8 = 17.4 kJ/mol

CSCOC(=O)NCS(C)(=O)=O + F (hydrogen fluoride) → CF (fluoromethane) + CS(=O)(=O)CNC(=O)OCS; broken C-S in CSCOC(=O)NCS(C)(=O)=O 311.0, F-H in F (hydrogen fluoride) 570.3; formed C-F in CF (fluoromethane) 461.5, S-H in CS(=O)(=O)CNC(=O)OCS 365.0; ΔH 881.3 - 826.5 = 54.8 kJ/mol